## Computed deprotonation enthalpies of ON=CN1CCCNC1 (gas phase, 298.15 K, ±2 kJ/mol)

ion formed: atom, deprotonation enthalpy (kJ/mol)
[O-]N=CN1CCCNC1: O, 1513
ON=CN1CCC[N-]C1: N, 1585